Computed conformers (isolated molecules, atoms numbered as in the SMILES, hydrogens last, from a machine-learned potential, ±0.4 kJ/mol):

**NS(=O)(=O)[C@@H]1CCC[C@@]2([C@H](O)CO)C[C@H]12**

| conformer | shape | ΔE (kJ/mol) |
| --- | --- | --- |
| 1 | H16-N1-S2-O3 9°; N1-S2-C5-C6 -68°; C8-C9-C10-O11 -168°; C9-C10-O11-H26 88°; C9-C10-C12-O13 -177°; hydrogen bond O11-H···O3 1.79 Å; hydrogen bond O13-H···O11 2.22 Å | 0.0 |
| 2 | H16-N1-S2-O3 34°; N1-S2-C5-C6 157°; C8-C9-C10-O11 -165°; C9-C10-O11-H26 105°; C9-C10-C12-O13 71°; hydrogen bond O11-H···O3 1.80 Å | 4.8 |
| 3 | H16-N1-S2-O3 135°; N1-S2-C5-C6 -67°; C8-C9-C10-O11 -169°; C9-C10-O11-H26 88°; C9-C10-C12-O13 71°; hydrogen bond O11-H···O3 1.79 Å | 6.7 |
| 4 | H16-N1-S2-O3 -176°; N1-S2-C5-C6 147°; C8-C9-C10-O11 -155°; C9-C10-O11-H26 100°; C9-C10-C12-O13 -54°; hydrogen bond N1-H···O11 2.20 Å; hydrogen bond O11-H···O4 1.82 Å | 9.4 |
| 5 | H16-N1-S2-O3 -94°; N1-S2-C5-C6 151°; C8-C9-C10-O11 -155°; C9-C10-O11-H26 99°; C9-C10-C12-O13 -54°; hydrogen bond N1-H···O11 2.29 Å; hydrogen bond O11-H···O3 1.80 Å | 11.6 |

**CSc1nnc(NC(N)=O)c([Si](C)(C)CC(C)C)n1**

| conformer | shape | ΔE (kJ/mol) |
| --- | --- | --- |
| 1 | C1-S2-C3-N4 0°; N5-C6-N7-C8 -4°; C6-N7-C8-N9 3°; N7-C8-N9-H24 -179°; C6-C11-Si12-C13 66°; hydrogen bond N9-H···N5 1.95 Å | 0.0 |
| 2 | C1-S2-C3-N4 -1°; N5-C6-N7-C8 7°; C6-N7-C8-N9 -2°; N7-C8-N9-H24 -179°; C6-C11-Si12-C13 -156°; hydrogen bond N9-H···N5 1.96 Å | 3.9 |
| 3 | C1-S2-C3-N4 -1°; N5-C6-N7-C8 1°; C6-N7-C8-N9 1°; N7-C8-N9-H24 -178°; C6-C11-Si12-C13 -16°; hydrogen bond N9-H···N5 1.95 Å | 4.9 |
| 4 | C1-S2-C3-N4 179°; N5-C6-N7-C8 1°; C6-N7-C8-N9 1°; N7-C8-N9-H24 -1°; C6-C11-Si12-C13 -26°; hydrogen bond N9-H···N5 1.96 Å | 8.4 |
| 5 | C1-S2-C3-N4 -180°; N5-C6-N7-C8 8°; C6-N7-C8-N9 -6°; N7-C8-N9-H24 -1°; C6-C11-Si12-C13 -169°; hydrogen bond N9-H···N5 1.96 Å | 10.1 |

**Cc1cocc1S**

| conformer | shape | ΔE (kJ/mol) |
| --- | --- | --- |
| 1 | C5-C6-S7-H13 0° | 0.0 |
| 2 | C5-C6-S7-H13 -178° | 0.2 |